Electron affinities of radicals (computed, isolated molecules, 298.15 K, from a machine-learned potential, ±0.5 kcal/mol)

| radical | anion | electron affinity (kcal/mol) |
| --- | --- | --- |
| C#CC1CC(S)CC[C]1C(N)=O | C#CC1CC(S)CC[C-]1C(N)=O | 41.8 |
| C#CC1CC([S])CCC1C(N)=O | C#CC1CC([S-])CCC1C(N)=O | 54.8 |
| C#CC1CC(S)CCC1C([NH])=O | C#CC1CC(S)CCC1C([NH-])=O | 71.3 |
| [C]#CC1CC(S)CCC1C(N)=O | [C-]#CC1CC(S)CCC1C(N)=O | 85.8 |